Distorted molecules: calculated forces (kcal/mol/Å, ±0.2) and positions (Å); atoms in the order of the SMILES, hydrogens last

**C=C[C@@H](N)C[C@@H](C=C)c1ccc(Cl)cc1**

Energy above the relaxed shape: 13.4 kcal/mol

31
forces, positions
C 0.2 0.5 -0.6 -0.813 -3.333 2.366
C -0.1 0.5 0.6 -0.875 -2.067 1.955
C -4.5 -7.0 -2.3 -0.026 -1.444 0.877
N -42.0 -72.4 -46.7 0.978 -2.313 0.274
C 0.2 0.5 1.1 -0.929 -0.878 -0.219
C 0.3 -0.1 -0.7 -0.176 -0.053 -1.264
C -1.0 -0.1 0.1 -1.055 0.429 -2.386
C 0.9 0.4 -0.4 -2.370 0.243 -2.501
C -0.3 0.0 0.2 0.543 1.113 -0.618
C 1.1 0.3 0.2 -0.166 2.227 -0.169
C -0.1 -0.1 -0.3 0.480 3.280 0.467
C -0.4 -0.2 -0.2 1.855 3.217 0.650
Cl 0.2 0.3 0.2 2.670 4.528 1.437
C -0.1 0.3 0.1 2.586 2.123 0.211
C 0.1 -0.8 -0.3 1.922 1.077 -0.420
H 0.1 0.0 0.1 -0.110 -4.036 1.939
H -0.4 -0.1 0.3 -1.466 -3.698 3.144
H -0.1 0.0 0.1 -1.593 -1.398 2.418
H 1.8 -0.3 -0.2 0.514 -0.606 1.330
H 46.4 84.6 47.4 0.439 -3.289 -0.211
H -1.8 -6.1 0.3 1.613 -2.656 0.983
H 0.1 0.1 -0.1 -1.704 -0.262 0.245
H 0.1 -0.3 0.2 -1.438 -1.712 -0.712
H -0.1 -0.1 0.2 0.592 -0.697 -1.699
H 0.0 0.0 0.0 -0.540 0.990 -3.159
H 0.1 0.1 0.0 -2.909 0.631 -3.353
H -0.1 -0.2 0.4 -2.944 -0.302 -1.765
H -0.7 0.0 -0.1 -1.235 2.278 -0.327
H 0.0 -0.1 0.0 -0.069 4.144 0.811
H 0.0 0.0 0.0 3.655 2.093 0.362
H 0.0 0.3 0.1 2.479 0.210 -0.752

**C=CC/C=C/O[C@@H](C=C)c1ccncc1**

Energy above the relaxed shape: 69.1 kcal/mol

30
forces, positions
C 0.3 0.0 -0.1 -3.518 3.202 0.164
C -0.3 0.6 0.6 -3.184 2.147 -0.577
C -0.1 -0.1 -0.7 -1.854 1.975 -1.251
C 0.7 -1.3 -1.1 -1.110 0.784 -0.719
C -0.3 1.0 1.1 -0.806 -0.257 -1.497
O -0.9 -0.5 -1.0 -0.164 -1.409 -1.157
C 0.6 -0.7 -4.7 0.190 -1.568 0.202
C 0.5 0.1 0.9 0.568 -3.005 0.425
C 0.4 -0.5 0.1 0.533 -3.952 -0.508
C -26.5 -23.8 -19.7 1.342 -0.669 0.599
C -122.0 -101.6 -73.1 1.433 -0.144 1.881
C 40.2 146.3 332.3 2.504 0.517 1.913
N 78.7 6.0 -113.7 3.515 0.934 1.360
C 32.3 0.7 -53.0 3.417 0.421 0.130
C 1.1 -0.8 -4.8 2.366 -0.381 -0.295
H 0.0 -0.1 -0.1 -4.485 3.274 0.641
H -0.1 -0.1 0.0 -2.828 4.023 0.310
H -0.2 -0.4 -0.1 -3.890 1.334 -0.700
H 0.0 0.0 0.5 -2.000 1.852 -2.328
H 0.2 0.3 0.1 -1.263 2.881 -1.106
H -0.1 0.1 0.5 -0.836 0.806 0.327
H -0.1 -0.2 -0.4 -1.062 -0.272 -2.547
H 0.0 0.3 0.2 -0.676 -1.324 0.830
H -0.2 -0.1 0.0 0.903 -3.232 1.430
H -0.4 0.6 0.1 0.835 -4.963 -0.276
H 0.0 0.0 -0.2 0.207 -3.733 -1.513
H 11.0 8.3 4.8 0.659 -0.331 2.614
H -14.7 -33.0 -65.2 2.619 1.065 3.204
H -0.3 -2.0 -4.2 4.221 0.667 -0.551
H 0.2 0.7 0.9 2.339 -0.766 -1.305